Molecules relaxed and distorted, calculated positions (bohr). Atoms in the order of the SMILES, hydrogens last

CC(=O)OC/C=C\B(O)O

0.0417 hartree higher:
Positions:
C1 -1.231 -3.177 -6.146
C2 -2.032 -1.319 -3.864
O3 -4.036 -0.561 -3.305
O4 0.026 -0.685 -2.706
C5 -0.100 1.201 -0.713
C6 -1.025 -0.168 1.647
C7 -0.058 0.163 3.846
B8 2.196 1.859 4.870
O9 3.225 3.423 3.173
O10 3.123 1.858 7.192
H11 0.114 -4.338 -5.623
H12 -0.759 -1.956 -7.737
H13 -2.995 -3.990 -6.802
H14 1.772 2.044 -0.562
H15 -1.626 2.625 -1.313
H16 -2.699 -1.381 1.278
H17 -0.808 -0.943 5.272
H18 4.513 4.418 3.945
H19 2.263 0.541 8.333

Relaxed:
Positions:
C1 -1.363 -3.052 -6.157
C2 -1.960 -1.300 -4.011
O3 -4.045 -0.590 -3.437
O4 0.159 -0.573 -2.811
C5 -0.191 1.201 -0.771
C6 -1.004 -0.154 1.571
C7 -0.029 0.150 3.890
B8 2.186 1.909 4.724
O9 3.254 3.601 3.104
O10 3.144 1.819 7.126
H11 0.138 -4.353 -5.636
H12 -0.710 -1.934 -7.757
H13 -3.058 -4.068 -6.696
H14 1.616 2.130 -0.540
H15 -1.626 2.570 -1.328
H16 -2.555 -1.462 1.289
H17 -0.902 -0.992 5.359
H18 4.608 4.507 3.905
H19 2.333 0.592 8.177

O/C=C/[C@@H](O)S

0.1059 hartree higher:
Positions:
O1 -4.571 1.262 2.037
C2 -2.404 -0.169 1.006
C3 0.042 0.310 1.126
C4 2.008 -0.732 -0.442
O5 0.883 -2.994 -2.013
S6 3.760 1.482 -2.146
H7 -3.765 2.212 3.406
H8 -3.466 -1.271 -0.867
H9 0.531 2.095 2.660
H10 3.342 -1.584 0.772
H11 2.412 -3.158 -2.604
H12 2.012 2.389 -3.212

Relaxed:
Positions:
O1 -4.496 1.162 2.104
C2 -2.570 0.016 0.850
C3 -0.120 0.483 1.184
C4 1.894 -0.832 -0.280
O5 0.790 -2.692 -1.823
S6 3.828 1.389 -2.094
H7 -3.811 2.370 3.272
H8 -3.245 -1.360 -0.492
H9 0.515 1.874 2.544
H10 3.279 -1.673 1.008
H11 2.051 -3.235 -3.008
H12 1.879 2.498 -3.263

OCC1=C[C@@H](c2cccs2)C1

Relaxed:
Positions:
O1 -6.674 -2.294 2.532
C2 -6.077 -0.535 0.610
C3 -3.427 0.375 0.758
C4 -1.518 -0.020 2.376
C5 0.338 1.625 0.934
C6 2.630 0.371 -0.116
C7 4.997 1.354 -0.439
C8 6.710 -0.367 -1.594
C9 5.607 -2.634 -2.130
S10 2.500 -2.693 -1.221
C11 -1.908 2.089 -0.961
H12 -5.470 -3.647 2.435
H13 -6.423 -1.332 -1.272
H14 -7.386 1.039 0.844
H15 -1.322 -1.109 4.092
H16 0.914 3.338 1.924
H17 5.491 3.249 0.141
H18 8.665 0.055 -1.999
H19 6.451 -4.275 -2.986
H20 -1.552 1.369 -2.856
H21 -2.545 4.045 -1.072

0.0116 hartree higher:
Positions:
O1 -6.674 -2.294 2.532
C2 -6.077 -0.535 0.610
C3 -3.427 0.375 0.758
C4 -1.502 -0.107 2.514
C5 0.338 1.625 0.934
C6 2.630 0.371 -0.116
C7 4.997 1.354 -0.439
C8 6.710 -0.367 -1.594
C9 5.607 -2.634 -2.130
S10 2.500 -2.693 -1.221
C11 -1.908 2.089 -0.961
H12 -5.470 -3.647 2.435
H13 -6.423 -1.332 -1.272
H14 -7.386 1.039 0.844
H15 -1.322 -1.109 4.092
H16 0.914 3.338 1.924
H17 5.491 3.249 0.141
H18 8.665 0.055 -1.999
H19 6.451 -4.275 -2.986
H20 -1.552 1.369 -2.856
H21 -2.545 4.045 -1.072